**Calculated interaction energies (gas phase, molecules kept rigid in the shapes that they have in contact, zero with the same shapes far apart, from a machine-learned potential, ±0.1 kcal/mol)**

C=CCCCBr and C, Br···C

distance (Å): energy (kcal/mol)
3.76: -0.9
3.96: -1.6
4.16: -1.7
4.36: -1.6
4.56: -1.4
4.86: -1.1
5.16: -0.8
5.66: -0.5
6.16: -0.3
7.16: -0.1
8.16: -0.1
10.16: 0.0

C#C[C@@H](C)CN and Fc1ccccc1, C···C

3.11: -2.2
3.31: -4.3
3.51: -4.7
3.71: -4.4
3.91: -3.9
4.21: -3.0
4.51: -2.3
5.01: -1.4
5.51: -0.9
6.51: -0.4
7.51: -0.2
9.51: -0.1

C=CC[C@@H]1C=N1 and FC(F)F, N···C

2.83: -2.2
3.03: -4.2
3.23: -4.6
3.43: -4.3
3.63: -3.8
3.93: -3.0
4.23: -2.3
4.73: -1.5
5.23: -1.0
6.23: -0.5
7.23: -0.3
9.23: -0.1